# Geometry (computed, gas phase, Å, at the energy minimum)

## CC(=O)NC(=O)CCC(=O)[SiH3], C6H11NO3Si

22
C6H11NO3Si
O 1.70 0.06 -1.18
H 1.17 -0.89 1.73
H -3.01 1.69 0.85
O -0.73 0.60 0.94
H 1.83 -2.24 0.83
H -3.74 2.58 -0.52
Si 3.81 0.27 0.51
C -0.10 -1.55 0.11
H -1.96 2.48 -0.30
N -1.94 -0.26 -0.80
H 4.14 -0.31 1.83
C -2.91 1.95 -0.20
C -0.93 -0.28 0.14
H 0.00 -1.91 -0.92
C 2.10 -0.35 -0.10
H 3.75 1.74 0.60
C 1.27 -1.31 0.72
H 4.81 -0.15 -0.48
O -3.70 0.52 -1.94
H -2.00 -1.03 -1.44
H -0.64 -2.31 0.67
C -2.91 0.72 -1.05

Rotational constants (GHz): 2.223, 0.399, 0.387

## N[C@H]1[C@H](Cl)[C@]1(CCO)Oc1ccccc1, C11H14ClNO2

29
C11H14ClNO2
C -0.75 -1.49 -2.76
C -2.88 -2.08 -1.83
H 1.10 3.13 2.71
H -0.02 -1.54 -3.56
H 2.54 1.32 1.93
Cl -0.62 2.62 -1.03
C -0.45 -0.74 -1.62
H 3.14 -1.08 0.78
H 1.47 2.09 -0.02
H 2.53 0.07 -0.40
H -3.30 -1.26 0.13
C -0.02 1.86 1.60
C -1.38 -0.66 -0.59
H 0.66 1.77 3.50
O 3.20 0.86 1.38
H 0.81 -1.39 0.64
H -2.18 -2.75 -3.75
C 0.07 0.58 0.82
H 1.13 -0.66 2.20
C 0.43 1.90 0.17
H -3.82 -2.60 -1.90
C -2.59 -1.34 -0.69
C -1.96 -2.16 -2.86
N 0.96 2.13 2.61
H -1.05 2.19 1.75
C 1.13 -0.47 1.13
O -1.20 0.06 0.56
C 2.55 -0.17 0.66
H 0.49 -0.20 -1.56

Rotational constants (GHz): 0.879, 0.361, 0.323

## N[C@H]1[C@@H](Cl)[C@]1(CCO)Oc1ccccc1, C11H14ClNO2

29
C11H14ClNO2
H 0.05 1.32 -2.04
C 1.92 -0.31 -0.41
H 4.06 -0.21 -0.40
Cl 0.13 3.24 -0.63
C -1.85 1.24 -0.85
N -2.80 2.09 -0.18
H -2.29 0.62 -1.61
O -0.49 -0.71 -0.52
H -2.33 2.86 0.28
C 2.26 -3.00 -1.03
H 2.39 -4.05 -1.27
C -1.57 0.02 2.22
C 3.20 -0.85 -0.54
C -0.42 1.66 -1.12
O -2.84 0.64 2.31
H -1.21 -0.07 3.24
C -0.73 0.60 -0.08
C -0.56 0.81 1.40
H -1.66 -0.99 1.81
H -0.64 1.87 1.65
H -3.43 2.50 -0.86
H 1.81 0.74 -0.17
C 0.99 -2.48 -0.91
H 0.11 -3.09 -1.04
H 4.37 -2.60 -0.95
H 0.45 0.49 1.67
C 3.38 -2.19 -0.85
H -3.08 0.99 1.45
C 0.82 -1.13 -0.60

Rotational constants (GHz): 0.833, 0.355, 0.293